## Bonds broken and formed (computed, isolated molecules, 298.15 K, bond dissociation enthalpies in kJ/mol, ±2 kJ/mol)

ClCSSCC1CO1 + S → SCSSCCl + C1CO1; broken C-C in ClCSSCC1CO1 383, S-H in S 380; formed C-S in SCSSCCl 290, C-H in C1CO1 435; ΔH 763 - 725 = 38 kJ/mol